# Bond lengths and angles of C1C[C@@H]2C[C@@H]3CC[C@@H]3C[C@H]2O1, computed (isolated molecules, atoms numbered as in the SMILES, hydrogens last)

bond: length (Å)
C1-C2: 1.542
C2-C3: 1.523
C3-C4: 1.514
C4-C5: 1.533
C5-C6: 1.546
C6-C7: 1.546
C7-C8: 1.547
C8-C9: 1.526
C9-C10: 1.507
C10-O11: 1.418
O11-C1: 1.434
C10-C3: 1.516
C8-C5: 1.560
C1-H12: 1.089
C1-H13: 1.091
C2-H14: 1.088
C2-H15: 1.091
C3-H16: 1.096
C4-H17: 1.095
C4-H18: 1.091
C5-H19: 1.090
C6-H20: 1.089
C6-H21: 1.089
C7-H22: 1.088
C7-H23: 1.090
C8-H24: 1.091
C9-H25: 1.093
C9-H26: 1.092
C10-H27: 1.102

angle: value (degrees)
C2-C1-O11: 107.2
C1-C2-C3: 102.4
C2-C3-C4: 119.4
C2-C3-C10: 100.5
C4-C3-C10: 109.8
C3-C4-C5: 109.6
C4-C5-C6: 112.8
C4-C5-C8: 113.5
C6-C5-C8: 87.4
C5-C6-C7: 88.4
C6-C7-C8: 87.9
C7-C8-C9: 121.6
C7-C8-C5: 87.9
C9-C8-C5: 119.8